## Conformers, calculated (gas phase, atoms numbered as in the SMILES, hydrogens last, machine-learned potential, ±0.004 eV)

### CC(C)(C)O[C@@H]1C[C@@H](OC(F)(F)F)[C@@](Br)(C(F)(F)F)[C@@](C)(O)C1

conformer: shape, ΔE (eV)
- 1: C1-C2-O5-C6 179°; C2-O5-C6-C7 -119°; C7-C8-O9-C10 -96°; C8-O9-C10-F11 -61°; C8-C14-C16-F17 78°; O5 on C6 equatorial; O9 on C8 axial; Br15 on C14 axial; C16 on C14 equatorial; C21 on C20 equatorial; O22 on C20 axial, 0.000
- 2: C1-C2-O5-C6 63°; C2-O5-C6-C7 -122°; C7-C8-O9-C10 -102°; C8-O9-C10-F11 -61°; C8-C14-C16-F17 -49°; O5 on C6 equatorial; O9 on C8 axial; Br15 on C14 axial; C16 on C14 equatorial; C21 on C20 equatorial; O22 on C20 axial; hydrogen bond O22-H···O9 1.97 Å, 0.006
- 3: C1-C2-O5-C6 -92°; C2-O5-C6-C7 -166°; C7-C8-O9-C10 -103°; C8-O9-C10-F11 -63°; C8-C14-C16-F17 70°; O5 on C6 equatorial; O9 on C8 axial; Br15 on C14 axial; C16 on C14 equatorial; C21 on C20 equatorial; O22 on C20 axial; hydrogen bond O22-H···O9 1.98 Å, 0.096
- 4: C1-C2-O5-C6 -153°; C2-O5-C6-C7 -81°; C7-C8-O9-C10 -96°; C8-O9-C10-F11 -61°; C8-C14-C16-F17 -42°; O5 on C6 equatorial; O9 on C8 axial; Br15 on C14 axial; C16 on C14 equatorial; C21 on C20 equatorial; O22 on C20 axial, 0.106
- 5: C1-C2-O5-C6 -68°; C2-O5-C6-C7 -102°; C7-C8-O9-C10 -100°; C8-O9-C10-F11 58°; C8-C14-C16-F17 45°, 0.207

### CC(C)(C)O[C@@H]1C[C@@H](OC(F)(F)F)[C@](Br)(C(F)(F)F)[C@@](C)(O)C1

- 1: C1-C2-O5-C6 -62°; C2-O5-C6-C7 -121°; C7-C8-O9-C10 -102°; C8-O9-C10-F11 -60°; C8-C14-C16-F17 46°; O5 on C6 equatorial; O9 on C8 axial; Br15 on C14 equatorial; C16 on C14 axial; C21 on C20 equatorial; O22 on C20 axial, 0.000
- 2: C1-C2-O5-C6 -63°; C2-O5-C6-C7 -116°; C7-C8-O9-C10 -100°; C8-O9-C10-F11 61°; C8-C14-C16-F17 165°; O5 on C6 equatorial; O9 on C8 axial; Br15 on C14 equatorial; C16 on C14 axial; C21 on C20 equatorial; O22 on C20 axial; hydrogen bond O22-H···O9 1.97 Å, 0.027
- 3: C1-C2-O5-C6 -91°; C2-O5-C6-C7 -167°; C7-C8-O9-C10 -101°; C8-O9-C10-F11 -60°; C8-C14-C16-F17 -75°; O5 on C6 equatorial; O9 on C8 axial; Br15 on C14 equatorial; C16 on C14 axial; C21 on C20 equatorial; O22 on C20 axial; hydrogen bond O22-H···O9 1.97 Å, 0.116
- 4: C1-C2-O5-C6 -63°; C2-O5-C6-C7 -116°; C7-C8-O9-C10 -101°; C8-O9-C10-F11 180°; C8-C14-C16-F17 166°; O5 on C6 equatorial; O9 on C8 axial; Br15 on C14 equatorial; C16 on C14 axial; C21 on C20 equatorial; O22 on C20 axial, 0.163